Effects of one substituent (calculated, isolated molecules, 298.15 K, ±0.5 kcal/mol)

**Bond dissociation enthalpy**

substituent	molecule	product	bond dissociation enthalpy (kcal/mol)
2-hydroxyethyl	N#CCC(CCO)c1ccccc1	N#CCC(CCO)c1c[c]ccc1 + [H]	112.6
methyl	CC(CC#N)c1ccccc1	CC(CC#N)c1c[c]ccc1 + [H]	112.7
benzyl	N#CCC(Cc1ccccc1)c1ccccc1	N#CCC(Cc1ccccc1)c1c[c]ccc1 + [H]	112.7
H	N#CCCc1ccccc1	N#CCCc1c[c]ccc1 + [H]	112.8
4-cyanophenyl	N#CCC(c1ccccc1)c1ccc(C#N)cc1	N#CCC(c1c[c]ccc1)c1ccc(C#N)cc1 + [H]	112.9
mercapto	N#CCC(S)c1ccccc1	N#CCC(S)c1c[c]ccc1 + [H]	113.0
difluoromethyl	N#CCC(c1ccccc1)C(F)F	N#CCC(c1c[c]ccc1)C(F)F + [H]	113.0
methoxy	COC(CC#N)c1ccccc1	COC(CC#N)c1c[c]ccc1 + [H]	113.0

substituent	molecule	product	bond dissociation enthalpy (kcal/mol)
vinyl	C=CN1CC(Cl)CC1=O	C=CN1CC(Cl)[CH]C1=O + [H]	95.1
phenyl	O=C1CC(Cl)CN1c1ccccc1	O=C1[CH]C(Cl)CN1c1ccccc1 + [H]	95.1
methoxy	CON1CC(Cl)CC1=O	CON1CC(Cl)[CH]C1=O + [H]	95.4
acetyl	CC(=O)N1CC(Cl)CC1=O	CC(=O)N1CC(Cl)[CH]C1=O + [H]	95.5
carbamoyl	NC(=O)N1CC(Cl)CC1=O	NC(=O)N1CC(Cl)[CH]C1=O + [H]	95.5
hydroxymethyl	O=C1CC(Cl)CN1CO	O=C1[CH]C(Cl)CN1CO + [H]	95.6
cyano	N#CN1CC(Cl)CC1=O	N#CN1CC(Cl)[CH]C1=O + [H]	95.8
isopropyl	CC(C)N1CC(Cl)CC1=O	CC(C)N1CC(Cl)[CH]C1=O + [H]	95.8
mercapto	O=C1CC(Cl)CN1S	O=C1[CH]C(Cl)CN1S + [H]	96.0
methylsulfonyl	CS(=O)(=O)N1CC(Cl)CC1=O	CS(=O)(=O)N1CC(Cl)[CH]C1=O + [H]	96.1
acetamido	CC(=O)NN1CC(Cl)CC1=O	CC(=O)NN1CC(Cl)[CH]C1=O + [H]	96.1
H	O=C1CC(Cl)CN1	O=C1[CH]C(Cl)CN1 + [H]	96.1

**Proton affinity**

substituent	molecule	product	proton affinity (kcal/mol)
cyano	N#Cc1cc(C(F)(F)F)on1	N#Cc1cc(C(F)(F)F)o[nH+]1	178.6
trifluoromethyl	FC(F)(F)c1cc(C(F)(F)F)on1	FC(F)(F)c1cc(C(F)(F)F)o[nH+]1	183.3
fluoro	Fc1cc(C(F)(F)F)on1	Fc1cc(C(F)(F)F)o[nH+]1	185.1
formyl	O=Cc1cc(C(F)(F)F)on1	O=Cc1cc(C(F)(F)F)o[nH+]1	186.3
methylsulfonyl	CS(=O)(=O)c1cc(C(F)(F)F)on1	CS(=O)(=O)c1cc(C(F)(F)F)o[nH+]1	187.3
acetyl	CC(=O)c1cc(C(F)(F)F)on1	CC(=O)c1cc(C(F)(F)F)o[nH+]1	191.0
H	FC(F)(F)c1ccno1	FC(F)(F)c1cc[nH+]o1	191.9
methoxycarbonyl	COC(=O)c1cc(C(F)(F)F)on1	COC(=O)c1cc(C(F)(F)F)o[nH+]1	194.2
methylthio	CSc1cc(C(F)(F)F)on1	CSc1cc(C(F)(F)F)o[nH+]1	199.5
isopropenyl	C=C(C)c1cc(C(F)(F)F)on1	C=C(C)c1cc(C(F)(F)F)o[nH+]1	201.0
amino	Nc1cc(C(F)(F)F)on1	Nc1cc(C(F)(F)F)o[nH+]1	204.0
benzyl	FC(F)(F)c1cc(Cc2ccccc2)no1	FC(F)(F)c1cc(Cc2ccccc2)[nH+]o1	204.6